(KBr)2 clusters by shape (±1.7 kJ/mol), computed

| shape | neighbours per atom | length × width × height (Å) | energy above the lowest (kJ/mol) |
| --- | --- | --- | --- |
| flat ring | 2.0 | 3.3 × 3.0 × 0.0 | 0 |
| chain | 1.5 | 8.9 × 0.1 × 0.0 | 99 |

Lowest (Å):
4
K2Br2
Br     -0.762      0.654     -1.007
Br     -2.800     -2.853      0.907
K      -0.559     -2.352     -1.042
K      -3.026      0.149      0.912

* * *

(RbCl)24 clusters by shape (±1.7 kJ/mol)

| shape | neighbours per atom | length × width × height (Å) | energy above the lowest of the shapes tried (kJ/mol) |
| --- | --- | --- | --- |
| block of 2 × 4 × 6 atoms | 4.2 | 16.0 × 9.6 × 3.3 | 78 |
| block of 3 × 4 × 4 atoms | 4.3 | 9.8 × 9.8 × 6.5 | 0 |
| stack of 4 rings of 12 atoms | 3.5 | 11.9 × 11.9 × 9.5 | 421 |
| stack of 8 rings of 6 atoms | 3.8 | 22.2 × 6.4 × 5.5 | 245 |
| stack of 6 rings of 8 atoms | 3.7 | 15.8 × 7.7 × 7.7 | 300 |

Lowest (Å):
Rb 0.182 0.228 0.221
Cl 0.074 0.094 3.306
Rb 0.082 0.099 6.521
Cl 0.144 0.207 9.622
Cl 0.070 3.313 0.105
Rb 0.025 3.313 3.325
Cl 0.023 3.302 6.530
Rb 0.075 3.308 9.733
Rb 0.089 6.526 0.106
Cl 0.025 6.517 3.310
Rb 0.028 6.507 6.518
Cl 0.064 6.521 9.738
Cl 0.157 9.627 0.221
Rb 0.075 9.720 3.322
Cl 0.062 9.726 6.536
Rb 0.169 9.606 9.622
Cl 3.286 0.088 0.092
Rb 3.285 0.028 3.338
Cl 3.280 0.030 6.520
Rb 3.272 0.093 9.744
Rb 3.282 3.334 0.051
Cl 3.280 3.266 3.284
Rb 3.279 3.279 6.545
Cl 3.272 3.316 9.790
Cl 3.287 6.516 0.049
Rb 3.279 6.533 3.295
Cl 3.281 6.546 6.556
Rb 3.275 6.498 9.788
Rb 3.284 9.739 0.106
Cl 3.274 9.782 3.327
Rb 3.274 9.783 6.506
Cl 3.274 9.743 9.749
Rb 6.390 0.226 0.233
Cl 6.497 0.099 3.319
Rb 6.479 0.107 6.533
Cl 6.399 0.213 9.634
Cl 6.494 3.310 0.110
Rb 6.534 3.319 3.330
Cl 6.533 3.309 6.538
Rb 6.470 3.313 9.742
Rb 6.485 6.522 0.108
Cl 6.533 6.524 3.313
Rb 6.535 6.514 6.520
Cl 6.487 6.527 9.741
Cl 6.413 9.624 0.218
Rb 6.473 9.726 3.320
Cl 6.486 9.733 6.533
Rb 6.379 9.612 9.618

* * *

AgI clusters by size (errors not measured)

units  neighbours per atom  mean bond (Å)  binding energy per unit, from single units (kJ/mol)
2      2.0                  2.72           99
3      2.0                  2.63           151
4      2.0                  2.62           156
5      2.8                  2.79           157
6      3.0                  2.84           170
8      3.0                  2.80           172